Conformers of CC(=O)CC(=O)CCC(=O)CC(C)=O, computed (isolated molecules, atoms numbered as in the SMILES, hydrogens last, ±0.4 kJ/mol)

conformer: shape, relative energy (kJ/mol)
1: C1-C2-C4-C5 -75°; C2-C4-C5-O6 7°; C4-C5-C7-C8 -147°; C5-C7-C8-C9 64°; C7-C8-C9-O10 -3°, 0.0
2: C1-C2-C4-C5 69°; C2-C4-C5-O6 -91°; C4-C5-C7-C8 -41°; C5-C7-C8-C9 -60°; C7-C8-C9-O10 -1°, 1.4
3: C1-C2-C4-C5 70°; C2-C4-C5-O6 -3°; C4-C5-C7-C8 165°; C5-C7-C8-C9 -77°; C7-C8-C9-O10 -100°, 2.4
4: C1-C2-C4-C5 174°; C2-C4-C5-O6 -108°; C4-C5-C7-C8 168°; C5-C7-C8-C9 -66°; C7-C8-C9-O10 -16°, 3.2
5: C1-C2-C4-C5 174°; C2-C4-C5-O6 -118°; C4-C5-C7-C8 22°; C5-C7-C8-C9 62°; C7-C8-C9-O10 1°, 3.3